**Calculated geometry (isolated molecules, Å, at the energy minimum)**

C[C@@]1([C@H](Nc2cnncn2)N(O)C(F)F)C[C@H](C(F)F)N1, C10H14F4N6O

35
C[C@@]1([C@H](Nc2cnncn2)N(O)C(F)F)C[C@H](C(F)F)N1
H -0.681 1.085 4.811
N -2.158 -1.540 3.617
C -1.058 -0.278 1.922
C -1.836 -1.378 2.356
H -0.821 0.041 -2.204
H 0.601 0.472 -3.168
C 0.632 -1.614 -2.322
H -2.190 -2.128 1.661
N -0.762 -0.119 0.594
C 1.067 0.002 -1.028
H 1.104 0.738 1.000
F -0.039 -3.856 -2.201
C -1.010 0.372 4.068
C 0.012 2.988 0.900
C 0.243 -0.125 -2.335
H -0.905 -2.618 -3.498
N -1.733 -0.633 4.520
O -1.208 2.097 -0.830
C 2.440 0.605 -1.248
H 2.363 1.683 -1.382
F -0.147 4.216 0.381
H -1.770 1.487 -0.321
N -0.639 0.616 2.799
H -0.850 -0.975 0.060
H 2.905 0.173 -2.134
F 1.215 2.947 1.508
N 0.048 2.046 -0.189
H -0.768 2.814 1.641
C -0.484 -2.609 -2.493
H 3.084 0.410 -0.389
N 1.072 -1.480 -0.924
C 0.390 0.669 0.178
F -1.500 -2.338 -1.622
H 1.423 -1.868 -3.030
H 1.961 -1.902 -0.697

Rotational constants (GHz): 0.356, 0.252, 0.170

C[C@@]1([C@@H](O)S)C[C@](N)(C(F)(F)F)C1(F)F, C7H10F5NOS

25
C[C@@]1([C@@H](O)S)C[C@](N)(C(F)(F)F)C1(F)F
C -0.772 -0.855 -0.866
C 1.982 0.446 -0.129
H 2.660 0.139 0.663
C -2.238 -1.262 -0.864
O 1.202 0.776 2.595
C -0.500 0.665 -0.765
H 1.751 3.037 1.019
F -2.783 -1.004 -2.063
F -2.376 -2.572 -0.638
H 1.043 1.268 3.404
H -1.364 1.229 -0.419
H 2.099 -0.224 -0.977
S 0.451 3.042 1.335
H -0.107 1.107 -1.676
C 0.315 1.246 1.615
H 2.243 1.452 -0.455
H -0.725 1.129 1.931
C -0.008 -1.023 0.472
F -2.970 -0.612 0.041
H -0.447 -1.236 -2.830
H -0.015 -2.473 -1.842
N -0.027 -1.466 -1.939
F 0.883 -2.027 0.507
C 0.544 0.420 0.358
F -0.838 -1.201 1.526

Rotational constants (GHz): 0.898, 0.374, 0.348

C[C@@]1([C@H](O)S)C[C@](N)(C(F)(F)F)C1(F)F, C7H10F5NOS

25
C[C@@]1([C@H](O)S)C[C@](N)(C(F)(F)F)C1(F)F
F -0.856 -0.417 -2.887
H 0.584 2.819 -1.099
C 0.450 0.347 1.948
H 1.730 -2.066 2.549
H -1.689 -0.658 -0.552
C 0.956 0.170 -0.545
N -0.167 2.349 -0.610
C 0.170 -1.899 0.782
O -0.896 -2.230 1.642
S 1.755 -2.605 1.325
C -0.631 0.840 -2.506
F 0.335 1.338 -3.284
H -0.239 0.004 2.717
C -0.276 0.975 -1.032
F 2.049 0.900 -0.267
F -1.751 1.533 -2.768
H -1.804 0.727 0.565
H 0.327 1.418 1.808
H 0.029 -2.343 -0.206
C 0.152 -0.383 0.650
H -1.030 2.841 -0.801
H 1.473 0.165 2.272
H -0.871 -3.179 1.786
C -1.138 0.138 -0.057
F 1.339 -0.783 -1.428

Rotational constants (GHz): 0.960, 0.361, 0.357

C[C@@]1([C@@H](O)c2c[nH]cc2F)CSCC[C@@H]1CN1CCCCCC1, C18H29FN2OS

52
C[C@@]1([C@@H](O)c2c[nH]cc2F)CSCC[C@@H]1CN1CCCCCC1
H -1.514 1.915 4.521
H -3.040 -1.900 -1.125
C 3.722 -1.216 -3.689
H 1.182 0.294 -0.966
H 1.268 2.946 3.857
H 0.243 -2.927 -2.600
C -0.436 -2.632 -1.801
C -0.110 3.026 2.233
H 0.897 0.233 3.684
H 0.267 3.973 1.842
C -1.104 0.670 0.160
H -2.068 1.112 0.455
H 0.925 -0.785 0.841
H 0.116 -0.683 -3.604
O 1.372 -1.385 0.212
H -0.358 0.725 -2.673
H -3.449 -0.583 -0.041
H -0.062 1.769 5.485
C -0.172 0.411 3.822
H 4.351 -0.988 -4.528
C 2.906 -2.402 -1.962
C 2.728 -0.498 -3.080
H -2.961 1.061 -1.877
H 0.838 2.212 0.464
C -0.916 0.205 2.506
H 4.469 -3.121 -3.175
H -1.206 -1.452 0.378
H -0.166 -3.184 -0.900
C -0.330 -1.133 -1.538
H -1.442 -2.914 -2.102
C 2.191 -1.226 -1.994
C -3.152 0.005 -2.082
S -2.217 -0.497 -3.541
C 0.182 2.969 3.730
H 1.512 1.648 1.970
N -0.191 0.642 1.308
C -2.809 -0.863 -0.883
C -0.431 1.777 4.458
H -4.203 -0.095 -2.349
F 2.332 0.731 -3.446
H -1.885 0.723 2.572
H -1.144 -0.854 2.378
H 2.839 -3.223 -1.272
N 3.814 -2.389 -2.981
H -0.682 1.332 -0.597
C -0.566 -0.337 -2.828
C 1.113 -0.797 -1.049
C 0.570 1.885 1.469
C -1.349 -0.732 -0.431
H -1.187 3.020 2.043
H -0.520 -0.354 4.517
H -0.165 3.887 4.208

Rotational constants (GHz): 0.316, 0.163, 0.130

C[C@@]1([C@@H](O)c2c[nH]cc2F)CSCC[C@H]1CN1CCCCCC1, C18H29FN2OS

52
C[C@@]1([C@@H](O)c2c[nH]cc2F)CSCC[C@H]1CN1CCCCCC1
C 0.321 1.436 -1.094
N -0.530 1.294 1.280
C -1.979 -0.106 2.729
H 0.308 3.459 -1.847
C 0.332 -0.123 -3.103
H -1.895 2.071 2.721
C 0.590 1.855 2.043
H 1.336 1.430 -0.680
H 0.772 -0.693 2.955
H 1.693 1.645 3.827
H 1.404 2.904 -4.064
H 0.013 2.013 4.113
C 0.195 -4.595 -1.697
C -1.112 -0.324 3.963
H -0.298 -5.548 -1.722
C -0.137 -3.426 -1.066
H -0.436 3.042 0.108
H -1.653 -1.344 -1.953
H 1.951 -0.684 -1.025
C 0.322 2.443 -2.250
C 0.681 1.405 3.497
H -0.463 0.336 -3.691
O 0.677 -1.042 0.554
H 0.381 -1.171 -3.396
H -1.656 1.878 -0.376
H -1.780 -0.895 2.000
H 0.899 -0.370 4.673
C 0.845 -2.437 -1.329
H -2.094 0.359 -1.933
H -3.029 -0.196 3.019
H -1.761 -0.498 -0.417
H 2.690 -2.676 -2.544
C 1.543 2.325 -3.153
C 0.924 -1.024 -0.837
S 1.913 0.595 -3.588
C 0.380 -0.070 3.762
C 1.776 -3.064 -2.129
H -0.594 2.337 -2.835
H 2.423 2.709 -2.636
C -1.798 1.233 2.019
C -0.633 1.968 -0.016
C -1.461 -0.393 -1.458
N 1.377 -4.350 -2.351
C 0.015 -0.021 -1.601
F -1.230 -3.265 -0.312
H 0.543 2.955 2.019
H -1.262 -1.348 4.310
H 0.178 -0.235 0.816
H 1.505 1.563 1.524
H 1.882 -5.025 -2.890
H -1.464 0.331 4.767
H -2.604 1.339 1.294

Rotational constants (GHz): 0.299, 0.205, 0.143

C[C@@]1([C@H](O)c2c[nH]cc2F)CSCC[C@H]1CN1CCCCCC1, C18H29FN2OS

52
C[C@@]1([C@H](O)c2c[nH]cc2F)CSCC[C@H]1CN1CCCCCC1
H -0.555 -3.033 4.110
N -0.040 4.096 -3.004
H -3.997 -0.522 3.913
H 1.510 -0.955 1.059
C 0.774 -2.575 -1.265
C 1.580 0.793 -2.756
H 2.717 1.290 -4.251
H 2.052 3.737 -2.773
C 2.483 1.472 -0.519
S 2.301 -2.316 -2.197
H 0.838 -1.770 2.814
H -1.428 -3.006 2.596
C 2.850 -0.834 -1.328
H -0.388 -1.139 -2.342
H 2.879 1.120 0.433
H -2.149 3.725 -3.239
C 0.680 1.989 -2.870
C -1.647 -0.029 1.440
H 0.282 -3.429 -1.729
N -0.503 -0.930 1.503
H 0.874 0.662 1.334
C -2.331 -1.842 4.183
H -3.075 -2.639 4.242
H -1.407 0.928 1.941
H 3.116 -1.110 -0.306
C 1.068 3.313 -2.864
H 1.016 -2.852 -0.237
C -1.112 -2.382 3.433
H 3.759 -0.510 -1.830
C 0.497 -0.109 -0.653
C 0.653 -0.308 0.863
C -0.125 -1.351 -1.307
C -0.159 -1.333 2.866
C -2.967 -0.599 3.559
H -2.458 0.298 3.922
C -2.944 -0.567 2.032
O 2.857 1.089 -3.324
H -2.052 -1.612 5.213
H -3.739 0.097 1.686
H 1.761 2.263 -0.316
H -0.035 5.096 -3.045
C -0.726 2.023 -3.034
H -0.086 -0.462 3.540
C 1.839 0.325 -1.303
C -1.164 3.317 -3.111
H 1.133 -0.041 -3.300
F -1.514 0.942 -3.108
H -1.821 0.203 0.390
H -3.159 -1.554 1.616
H -1.050 -1.585 -0.779
H -0.194 0.724 -0.806
H 3.309 1.893 -1.090

Rotational constants (GHz): 0.337, 0.158, 0.127